Computed reaction energies (isolated molecules, 298.15 K, ±0.02 to 0.05 eV)

| reaction | type | reaction enthalpy (eV) |
| --- | --- | --- |
| FC(F)(F)Nc1onc2c1CC1CCCC21 + chlorine, ClCl → FC(F)(F)Nc1onc2c1CC1CC(Cl)CC21 + hydrogen chloride, Cl | chlorination of a saturated carbon | -1.373 |
| FC(F)(F)Nc1onc2c1CC1CCCC21 + chlorine, ClCl → FC(F)(F)Nc1onc2c1CC1C(Cl)CCC21 + hydrogen chloride, Cl | chlorination of a saturated carbon | -1.367 |
| CN(C)C1CC(S(C)(=O)=O)CCC1=O + water, O → CN(C)C1CC(S(C)(=O)=O)CCC1(O)O | hydration of the carbonyl group | -0.404 |
| CN(C)C1CC(S(C)(=O)=O)CCC1=O + methylamine, CN → CN=C1CCC(S(C)(=O)=O)CC1N(C)C + water, O | imine formation with methylamine | 0.082 |
| CN(C)C1CC(S(C)(=O)=O)CCC1=O + methanol, CO → COC1(O)CCC(S(C)(=O)=O)CC1N(C)C | addition of methanol to the carbonyl group | -0.511 |
| CN(C)C1CC(S(C)(=O)=O)CCC1=O + chlorine, ClCl → CN(C)C1CC(S(C)(=O)=O)CC(Cl)C1=O + hydrogen chloride, Cl | chlorination of a saturated carbon | -1.149 |
| CN(C)C1CC(S(C)(=O)=O)CCC1=O + hydrogen, [H][H] → CN(C)C1CC(S(C)(=O)=O)CCC1O | hydrogenation of the C=O bond | -0.758 |
| CN(C)C1CC(S(C)(=O)=O)CCC1=O + hydrogen cyanide, C#N → CN(C)C1CC(S(C)(=O)=O)CCC1(O)C#N | addition of hydrogen cyanide to the carbonyl group | -0.479 |
| CN(C)C1CC(S(C)(=O)=O)CCC1=O + chlorine, ClCl → CN(C)C1CC(Cl)(S(C)(=O)=O)CCC1=O + hydrogen chloride, Cl | chlorination of a saturated carbon | -1.162 |
| CN(C)C1CC(S(C)(=O)=O)CCC1=O + hydroxylamine, NO → CN(C)C1CC(S(C)(=O)=O)CCC1=NO + water, O | oxime formation | -0.534 |
| FC(F)(F)C1CCCCC1C1CC1 + hydrogen, [H][H] → CC(C)C1CCCCC1C(F)(F)F | opening of the three-membered ring with hydrogen | -1.521 |
| FC(F)(F)C1CCCCC1C1CC1 + methane, C → CC1CCCCC1C1CC1 + fluoroform, FC(F)F | exchange of groups with methane | 0.376 |
| FC(F)(F)C1CCCCC1C1CC1 + hydrogen, [H][H] → CCCC1CCCCC1C(F)(F)F | opening of the three-membered ring with hydrogen | -1.496 |
| FC(F)(F)C1CCCCC1C1CC1 + chlorine, ClCl → FC(F)(F)C1CC(Cl)CCC1C1CC1 + hydrogen chloride, Cl | chlorination of a saturated carbon | -1.360 |
| FC(F)(F)C1CCCCC1C1CC1 + chlorine, ClCl → FC(F)(F)C1(Cl)CCCCC1C1CC1 + hydrogen chloride, Cl | chlorination of a saturated carbon | -1.205 |
| CN(C)CBC=O + hydrogen peroxide, OO → CN(C)CBC(=O)O + water, O | oxidation of the C(=O)-H group with hydrogen peroxide | -3.975 |
| CN(C)CBC=O + hydrogen, [H][H] → CN(C)CBCO | hydrogenation of the C=O bond | -1.034 |
| CN(C)CBC=O + methanol, CO → COC(O)BCN(C)C | addition of methanol to the carbonyl group | -0.554 |
| CN(C)CBC=O + chlorine, ClCl → CN(CCl)CBC=O + hydrogen chloride, Cl | chlorination of a saturated carbon | -1.472 |
| CN(C)CBC=O + hydrogen cyanide, C#N → CN(C)CBC(O)C#N | addition of hydrogen cyanide to the carbonyl group | -0.773 |
| CN(C)CBC=O + methylamine, CN → CN=CBCN(C)C + water, O | imine formation with methylamine | -0.414 |
| CN(C)CBC=O + water, O → CN(C)CBC(O)O | hydration of the carbonyl group | -0.341 |
| C=C=Cc1ccc(C(F)(F)F)cc1 + hydrogen bromide, Br → C=CC(Br)c1ccc(C(F)(F)F)cc1 | addition of hydrogen bromide to the C=C bond | -0.985 |
| C=C=Cc1ccc(C(F)(F)F)cc1 + hydrogen chloride, Cl → FC(F)(F)c1ccc(C=CCCl)cc1 | addition of hydrogen chloride to the C=C bond | -1.025 |
| C=C=Cc1ccc(C(F)(F)F)cc1 + 1,3-butadiene, C=CC=C → C=C1CC=CCC1c1ccc(C(F)(F)F)cc1 | Diels-Alder reaction with 1,3-butadiene | -2.082 |
| C=C=Cc1ccc(C(F)(F)F)cc1 + water, O → C=CC(O)c1ccc(C(F)(F)F)cc1 | addition of water to the C=C bond | -0.716 |
| C=C=Cc1ccc(C(F)(F)F)cc1 + chlorine, ClCl → C=C=Cc1ccc(C(F)(F)F)c(Cl)c1 + hydrogen chloride, Cl | chlorination of the aromatic ring | -1.136 |
| C=C=Cc1ccc(C(F)(F)F)cc1 + bromine, BrBr → C=C(Br)C(Br)c1ccc(C(F)(F)F)cc1 | addition of bromine to the C=C bond | -1.455 |
| C=C=Cc1ccc(C(F)(F)F)cc1 + methane, C → allene, C=C=C + Cc1ccc(C(F)(F)F)cc1 | exchange of groups with methane | 0.277 |
| C=C=Cc1ccc(C(F)(F)F)cc1 + hydrogen bromide, Br → C=C(Br)Cc1ccc(C(F)(F)F)cc1 | addition of hydrogen bromide to the C=C bond | -1.058 |
| Nc1ccc(NCNC(=O)C2CC3CCCCC3S2)cc1Cl + chlorine, ClCl → Nc1ccc(NCNC(=O)C2CC3CCCCC3S2)c(Cl)c1Cl + hydrogen chloride, Cl | chlorination of the aromatic ring | -1.210 |
| Nc1ccc(NCNC(=O)C2CC3CCCCC3S2)cc1Cl + chlorine, ClCl → Nc1ccc(NCNC(=O)C2CC3C(Cl)CCCC3S2)cc1Cl + hydrogen chloride, Cl | chlorination of a saturated carbon | -1.122 |
| Nc1ccc(NCNC(=O)C2CC3CCCCC3S2)cc1Cl + chlorine, ClCl → Nc1ccc(NCNC(=O)C2CC3CC(Cl)CCC3S2)cc1Cl + hydrogen chloride, Cl | chlorination of a saturated carbon | -1.017 |
| Nc1ccc(NCNC(=O)C2CC3CCCCC3S2)cc1Cl + chlorine, ClCl → Nc1cc(Cl)c(NCNC(=O)C2CC3CCCCC3S2)cc1Cl + hydrogen chloride, Cl | chlorination of the aromatic ring | -1.046 |
| Nc1ccc(NCNC(=O)C2CC3CCCCC3S2)cc1Cl + methane, C → CC1CC2CCCCC2S1 + Nc1ccc(NCNC=O)cc1Cl | exchange of groups with methane | 0.799 |
| Nc1ccc(NCNC(=O)C2CC3CCCCC3S2)cc1Cl + hydrogen peroxide, OO → Nc1ccc(NCNC(=O)C2CC3CCCCC3S2=O)cc1Cl + water, O | oxidation of the sulfur atom with hydrogen peroxide | -1.845 |
| Nc1ccc(NCNC(=O)C2CC3CCCCC3S2)cc1Cl + water, O → NCNc1ccc(N)c(Cl)c1 + O=C(O)C1CC2CCCCC2S1 | hydrolysis of the C(=O)-N bond | 0.598 |
| NC(=O)C1CCC(c2ccc([N+](=O)[O-])cc2)C1 + 3 hydrogen, [H][H] → NC(=O)C1CCC(c2ccc(N)cc2)C1 + 2 water, O | reduction of the nitro group with hydrogen | -4.661 |
| NC(=O)C1CCC(c2ccc([N+](=O)[O-])cc2)C1 + nitric acid, O[N+](=O)[O-] → NC(=O)C1CCC(c2ccc([N+](=O)[O-])c([N+](=O)[O-])c2)C1 + water, O | nitration of the aromatic ring with nitric acid | -0.876 |
| NC(=O)C1CCC(c2ccc([N+](=O)[O-])cc2)C1 + nitric acid, O[N+](=O)[O-] → NC(=O)C1CCC(c2ccc([N+](=O)[O-])cc2[N+](=O)[O-])C1 + water, O | nitration of the aromatic ring with nitric acid | -1.106 |
| NC(=O)C1CCC(c2ccc([N+](=O)[O-])cc2)C1 + methane, C → CC1CCC(c2ccc([N+](=O)[O-])cc2)C1 + formamide, NC=O | exchange of groups with methane | 0.434 |
| NC(=O)C1CCC(c2ccc([N+](=O)[O-])cc2)C1 + chlorine, ClCl → NC(=O)C1CCC(c2ccc([N+](=O)[O-])cc2Cl)C1 + hydrogen chloride, Cl | chlorination of the aromatic ring | -1.163 |
| NC(=O)C1CCC(c2ccc([N+](=O)[O-])cc2)C1 + water, O → ammonia, N + O=C(O)C1CCC(c2ccc([N+](=O)[O-])cc2)C1 | hydrolysis of the C(=O)-N bond | 0.056 |
| NC(=O)C1CCC(c2ccc([N+](=O)[O-])cc2)C1 + chlorine, ClCl → NC(=O)C1CC(c2ccc([N+](=O)[O-])cc2)CC1Cl + hydrogen chloride, Cl | chlorination of a saturated carbon | -1.348 |
| NC(=O)C1CCC(c2ccc([N+](=O)[O-])cc2)C1 + chlorine, ClCl → NC(=O)C1CCC(Cl)(c2ccc([N+](=O)[O-])cc2)C1 + hydrogen chloride, Cl | chlorination of a saturated carbon | -1.301 |
| CC(C)CN=CCN(C)C + chlorine, ClCl → CN(C)CC=NCC(C)(C)Cl + hydrogen chloride, Cl | chlorination of a saturated carbon | -1.461 |
| CC(C)CN=CCN(C)C + hydrogen, [H][H] → CC(C)CNCCN(C)C | hydrogenation of the C=N bond | -0.851 |
| CC(C)CN=CCN(C)C + methane, C → isobutane, CC(C)C + CN=CCN(C)C | exchange of groups with methane | 0.212 |
| CC(C)CN=CCN(C)C + chlorine, ClCl → CC(C)CN=CC(Cl)N(C)C + hydrogen chloride, Cl | chlorination of a saturated carbon | -1.439 |
| CCc1ncccc1[N+](=O)[O-] + chlorine, ClCl → O=[N+]([O-])c1cccnc1CCCl + hydrogen chloride, Cl | chlorination of a saturated carbon | -1.209 |
| CCc1ncccc1[N+](=O)[O-] + chlorine, ClCl → CCc1ncc(Cl)cc1[N+](=O)[O-] + hydrogen chloride, Cl | chlorination of the aromatic ring | -1.177 |
| CCc1ncccc1[N+](=O)[O-] + nitric acid, O[N+](=O)[O-] → CCc1ncc([N+](=O)[O-])cc1[N+](=O)[O-] + water, O | nitration of the aromatic ring with nitric acid | -1.123 |
| CCc1ncccc1[N+](=O)[O-] + methane, C → ethane, CC + Cc1ncccc1[N+](=O)[O-] | exchange of groups with methane | 0.108 |
| CCc1ncccc1[N+](=O)[O-] + chlorine, ClCl → CC(Cl)c1ncccc1[N+](=O)[O-] + hydrogen chloride, Cl | chlorination of a saturated carbon | -1.192 |
| CCc1ncccc1[N+](=O)[O-] + 3 hydrogen, [H][H] → CCc1ncccc1N + 2 water, O | reduction of the nitro group with hydrogen | -4.888 |
| CCc1ncccc1[N+](=O)[O-] + nitric acid, O[N+](=O)[O-] → CCc1nccc([N+](=O)[O-])c1[N+](=O)[O-] + water, O | nitration of the aromatic ring with nitric acid | -0.873 |
| CCc1ncccc1[N+](=O)[O-] + chlorine, ClCl → CCc1nccc(Cl)c1[N+](=O)[O-] + hydrogen chloride, Cl | chlorination of the aromatic ring | -1.087 |
| NC1CC(NO)CO1 + chlorine, ClCl → NC1CC(Cl)(NO)CO1 + hydrogen chloride, Cl | chlorination of a saturated carbon | -1.413 |
| NC1CC(NO)CO1 + chlorine, ClCl → NC1(Cl)CC(NO)CO1 + hydrogen chloride, Cl | chlorination of a saturated carbon | -1.539 |
| C#Cc1ccc(C2CC2)cc1 + nitric acid, O[N+](=O)[O-] → C#Cc1ccc(C2CC2)cc1[N+](=O)[O-] + water, O | nitration of the aromatic ring with nitric acid | -1.127 |
| C#Cc1ccc(C2CC2)cc1 + hydrogen, [H][H] → C#Cc1ccc(C(C)C)cc1 | opening of the three-membered ring with hydrogen | -1.582 |
| C#Cc1ccc(C2CC2)cc1 + chlorine, ClCl → C#Cc1ccc(C2CC2Cl)cc1 + hydrogen chloride, Cl | chlorination of a saturated carbon | -1.178 |
| C#Cc1ccc(C2CC2)cc1 + hydrogen, [H][H] → C#Cc1ccc(CCC)cc1 | opening of the three-membered ring with hydrogen | -1.546 |
| C#Cc1ccc(C2CC2)cc1 + nitric acid, O[N+](=O)[O-] → C#Cc1ccc(C2CC2)c([N+](=O)[O-])c1 + water, O | nitration of the aromatic ring with nitric acid | -1.160 |
| C#Cc1ccc(C2CC2)cc1 + hydrogen, [H][H] → C=Cc1ccc(C2CC2)cc1 | hydrogenation of the C#C bond to C=C | -1.759 |
| C#Cc1ccc(C2CC2)cc1 + methane, C → acetylene, C#C + (4-methylphenyl)cyclopropane, Cc1ccc(C2CC2)cc1 | exchange of groups with methane | 0.371 |
| C#Cc1ccc(C2CC2)cc1 + chlorine, ClCl → C#Cc1ccc(C2(Cl)CC2)cc1 + hydrogen chloride, Cl | chlorination of a saturated carbon | -1.212 |
| C=C(C)CC(OC(C)=O)c1ccc(OC)cc1 + water, O → C=C(C)CC(O)c1ccc(OC)cc1 + acetic acid, CC(=O)O | hydrolysis of the C(=O)-O bond | 0.143 |
| C=C(C)CC(OC(C)=O)c1ccc(OC)cc1 + nitric acid, O[N+](=O)[O-] → C=C(C)CC(OC(C)=O)c1ccc(OC)c([N+](=O)[O-])c1 + water, O | nitration of the aromatic ring with nitric acid | -1.077 |
| C=C(C)CC(OC(C)=O)c1ccc(OC)cc1 + hydrogen chloride, Cl → COc1ccc(C(CC(C)CCl)OC(C)=O)cc1 | addition of hydrogen chloride to the C=C bond | -0.536 |
| C=C(C)CC(OC(C)=O)c1ccc(OC)cc1 + methane, C → C=C(C)CCOC(C)=O + COc1ccc(C)cc1 | exchange of groups with methane | 0.246 |
| C=C(C)CC(OC(C)=O)c1ccc(OC)cc1 + chlorine, ClCl → C=C(CCl)CC(OC(C)=O)c1ccc(OC)cc1 + hydrogen chloride, Cl | chlorination of a saturated carbon | -1.190 |
| C=C(C)CC(OC(C)=O)c1ccc(OC)cc1 + hydrogen, [H][H] → COc1ccc(C(CC(C)C)OC(C)=O)cc1 | hydrogenation of the C=C bond | -1.220 |
| C=C(C)CC(OC(C)=O)c1ccc(OC)cc1 + nitric acid, O[N+](=O)[O-] → C=C(C)CC(OC(C)=O)c1ccc(OC)cc1[N+](=O)[O-] + water, O | nitration of the aromatic ring with nitric acid | -1.193 |
| C=C(C)CC(OC(C)=O)c1ccc(OC)cc1 + hydrogen bromide, Br → COc1ccc(C(CC(C)CBr)OC(C)=O)cc1 | addition of hydrogen bromide to the C=C bond | -0.655 |